**Calculated bond strengths of FC(F)(F)c1nc(C2CC2)cs1 (isolated molecules, 298.15 K, from a machine-learned potential, ±2 kJ/mol)**

bond: radicals formed | bond dissociation enthalpy (kJ/mol)
- C-F: [F] + F[C](F)c1nc(C2CC2)cs1 | 477
- C-C: F[C](F)F + [c]1nc(C2CC2)cs1 | 431
- C-C: FC(F)(F)c1n[c]cs1 + [CH]1CC1 | 483
- C-H: FC(F)(F)c1nc([C]2CC2)cs1 + [H] | 413
- C-H: FC(F)(F)c1nc(C2[CH]C2)cs1 + [H] | 451
- C-H: FC(F)(F)c1nc(C2CC2)[c]s1 + [H] | 496